Distorted molecules: calculated positions (Å) and forces (eV/Å, ±0.009); atoms in the order of the SMILES, hydrogens last

CC(=O)Oc1cccc(CC(=O)O)c1

Energy above the relaxed shape: 2.30 eV

Positions:
C1 -3.30 -2.82 -0.21
C2 -1.88 -2.30 -0.18
O3 -0.90 -2.70 -0.91
O4 -1.76 -1.25 0.61
C5 -0.52 -0.66 0.82
C6 0.07 -0.58 1.97
C7 1.22 0.03 2.19
C8 1.80 0.74 1.17
C9 1.23 0.72 -0.18
C10 1.84 1.37 -1.40
C11 1.53 2.84 -1.25
O12 2.28 3.68 -0.75
O13 0.41 3.15 -1.77
C14 0.03 0.01 -0.36
H15 -3.32 -3.75 -0.79
H16 -3.56 -3.19 0.80
H17 -3.94 -2.16 -0.55
H18 -0.39 -1.10 2.87
H19 1.75 0.20 3.19
H20 2.79 1.34 1.27
H21 3.02 1.27 -1.36
H22 1.50 1.01 -2.27
H23 0.25 4.11 -1.72
H24 -0.42 -0.11 -1.23

Forces:
C1 3.83 -4.42 2.35
C2 3.51 -1.62 -3.93
O3 -3.90 1.04 2.91
O4 -0.50 0.40 1.87
C5 -0.89 1.33 -6.96
C6 -2.61 -3.43 5.82
C7 4.49 3.45 1.22
C8 1.91 1.52 -2.69
C9 -0.65 -1.33 0.90
C10 3.91 1.72 4.57
C11 4.64 1.15 1.31
O12 -0.99 -1.48 -0.45
O13 -3.86 1.16 -1.70
C14 2.59 -0.04 6.64
H15 0.08 0.29 -0.41
H16 -0.05 0.68 -0.29
H17 -3.16 3.38 -1.53
H18 0.29 0.59 -1.31
H19 -1.19 -0.84 -1.16
H20 -1.89 -1.20 0.07
H21 -2.37 0.21 -0.13
H22 -1.46 -1.48 -3.11
H23 0.37 -0.66 0.24
H24 -2.09 -0.43 -4.21

CO/C=C/C=C/C=C/CC#N

Energy above the relaxed shape: 1.52 eV

Positions:
C1 -3.29 -2.75 -1.88
O2 -3.79 -2.02 -0.69
C3 -2.83 -1.22 -0.17
C4 -1.48 -1.01 -0.54
C5 -0.65 -0.16 0.16
C6 0.59 0.10 -0.14
C7 1.46 1.05 0.64
C8 2.70 1.28 0.29
C9 3.52 2.26 1.11
C10 2.89 2.87 2.26
N11 2.41 3.32 3.18
H12 -4.05 -3.33 -2.21
H13 -2.96 -2.10 -2.69
H14 -2.44 -3.41 -1.67
H15 -3.31 -0.80 0.67
H16 -1.05 -1.61 -1.36
H17 -1.19 0.36 1.12
H18 1.04 -0.38 -0.95
H19 0.93 1.50 1.51
H20 3.18 0.93 -0.50
H21 4.41 1.82 1.43
H22 3.85 3.10 0.31

Forces:
C1 1.47 1.28 1.33
O2 1.98 -1.06 -2.44
C3 2.27 -0.21 -0.94
C4 -4.18 -2.80 -0.90
C5 -2.22 2.20 3.85
C6 2.20 1.97 1.41
C7 -3.27 -1.79 -0.37
C8 -0.60 2.90 4.46
C9 -0.34 2.36 -3.47
C10 0.89 -1.02 -2.19
N11 -1.23 1.17 2.30
H12 -2.30 -1.45 -0.77
H13 -0.22 0.53 0.25
H14 -0.17 0.28 0.62
H15 0.16 1.20 1.19
H16 -0.37 0.55 0.35
H17 1.48 -1.02 -2.20
H18 0.60 -0.62 -1.19
H19 0.90 -0.19 -0.70
H20 1.70 -1.79 -3.35
H21 1.92 -0.93 0.63
H22 -0.66 -1.55 2.11